# Computed bond dissociation enthalpy by substituent (gas phase, 298.15 K, ±0.5 kcal/mol)

substituent  molecule             product                       bond dissociation enthalpy (kcal/mol)
isopropyl    CC(C)N1CCC(O)C1      CC(C)N1C[CH]C(O)C1 + [H]      98.3
tert-butyl   CC(C)(C)N1CCC(O)C1   CC(C)(C)N1C[CH]C(O)C1 + [H]   98.4
amino        NN1CCC(O)C1          NN1C[CH]C(O)C1 + [H]          98.4
benzyl       OC1CCN(Cc2ccccc2)C1  OC1[CH]CN(Cc2ccccc2)C1 + [H]  98.4
cyclopropyl  OC1CCN(C2CC2)C1      OC1[CH]CN(C2CC2)C1 + [H]      98.5
hydroxy      OC1CCN(O)C1          OC1[CH]CN(O)C1 + [H]          98.5
ethynyl      C#CN1CCC(O)C1        C#CN1C[CH]C(O)C1 + [H]        98.5
chloro       OC1CCN(Cl)C1         OC1[CH]CN(Cl)C1 + [H]         98.6
phenyl       OC1CCN(c2ccccc2)C1   OC1[CH]CN(c2ccccc2)C1 + [H]   98.7
cyano        N#CN1CCC(O)C1        N#CN1C[CH]C(O)C1 + [H]        99.0
formyl       O=CN1CCC(O)C1        O=CN1C[CH]C(O)C1 + [H]        101.2
acetamido    CC(=O)NN1CCC(O)C1    CC(=O)NN1C[CH]C(O)C1 + [H]    101.7

substituent      molecule             product                       bond dissociation enthalpy (kcal/mol)
bromo            OCCC(O)CBr           OC[CH]C(O)CBr + [H]           100.7
methoxy          COCC(O)CCO           COCC(O)[CH]CO + [H]           100.7
mercapto         OCCC(O)CS            OC[CH]C(O)CS + [H]            100.7
acetamido        CC(=O)NCC(O)CCO      CC(=O)NCC(O)[CH]CO + [H]      100.9
methylperoxy     COOCC(O)CCO          COOCC(O)[CH]CO + [H]          101.0
isopropyl        CC(C)CC(O)CCO        CC(C)CC(O)[CH]CO + [H]        101.1
H                CC(O)CCO             CC(O)[CH]CO + [H]             101.1
methoxycarbonyl  COC(=O)CC(O)CCO      COC(=O)CC(O)[CH]CO + [H]      101.3
acetoxy          CC(=O)OCC(O)CCO      CC(=O)OCC(O)[CH]CO + [H]      101.4
diazomethyl      [N-]=[N+]=CCC(O)CCO  [N-]=[N+]=CCC(O)[CH]CO + [H]  101.5
cyano            N#CCC(O)CCO          N#CCC(O)[CH]CO + [H]          101.7
carboxy          O=C(O)CC(O)CCO       O=C(O)CC(O)[CH]CO + [H]       101.8

substituent      molecule       product                bond dissociation enthalpy (kcal/mol)
amino            NCC(O)S        NCC([O])S + [H]        103.9
hydroxy          OCC(O)S        [O]C(S)CO + [H]        103.9
vinyl            C=CCC(O)S      C=CCC([O])S + [H]      104.2
H                CC(O)S         CC([O])S + [H]         104.4
ethynyl          C#CCC(O)S      C#CCC([O])S + [H]      104.4
bromo            OC(S)CBr       [O]C(S)CBr + [H]       104.9
fluoro           OC(S)CF        [O]C(S)CF + [H]        104.9
cyano            N#CCC(O)S      N#CCC([O])S + [H]      105.0
methoxycarbonyl  COC(=O)CC(O)S  COC(=O)CC([O])S + [H]  105.4
methoxy          COCC(O)S       COCC([O])S + [H]       105.4